Computed isomers (isolated molecules, 298.15 K)

**C6H10F3NO3S (±0.6 kcal/mol)**

{"isomer": "NS(=O)(=O)[C@@H]1CC[C@@H](OC(F)(F)F)C1", "delta_h_relative_to_the_lowest_isomer_listed_kcal_per_mol": 0.0}
{"isomer": "CN(CC(F)(F)F)C(=O)CS(C)(=O)=O", "delta_h_relative_to_the_lowest_isomer_listed_kcal_per_mol": 5.6}
{"isomer": "CN(CS(C)(=O)=O)C(=O)CC(F)(F)F", "delta_h_relative_to_the_lowest_isomer_listed_kcal_per_mol": 6.5}
{"isomer": "CS(=O)(=O)N1CCO[C@@H](C(F)(F)F)C1", "delta_h_relative_to_the_lowest_isomer_listed_kcal_per_mol": 19.4}
{"isomer": "CS(=O)(=O)[C@@H]1CN(C(F)(F)F)CCO1", "delta_h_relative_to_the_lowest_isomer_listed_kcal_per_mol": 23.5}
{"isomer": "CCO[C@@H]1[C@@H](C(F)(F)F)[C@@H]1S(N)(=O)=O", "delta_h_relative_to_the_lowest_isomer_listed_kcal_per_mol": 34.7}
{"isomer": "CO/C(COC(F)(F)F)=N/C[S@@](C)=O", "delta_h_relative_to_the_lowest_isomer_listed_kcal_per_mol": 38.8}

**C4H11B (±0.2 kcal/mol)**

{"isomer": "CCB(C)C", "delta_h_relative_to_the_lowest_isomer_listed_kcal_per_mol": 0.0}
{"isomer": "CBC(C)C", "delta_h_relative_to_the_lowest_isomer_listed_kcal_per_mol": 12.8}
{"isomer": "BCC(C)C", "delta_h_relative_to_the_lowest_isomer_listed_kcal_per_mol": 21.7}

**C7H11BrO2 (±0.5 kcal/mol)**

{"isomer": "CC(=O)CC(Br)CC(C)=O", "delta_h_relative_to_the_lowest_isomer_listed_kcal_per_mol": 0.0}
{"isomer": "C=C(C)CC[C@@H](Br)C(=O)O", "delta_h_relative_to_the_lowest_isomer_listed_kcal_per_mol": 1.1}
{"isomer": "CC(C)/C(O)=C/C(=O)CBr", "delta_h_relative_to_the_lowest_isomer_listed_kcal_per_mol": 2.5}
{"isomer": "CC(=O)C[C@@H](Br)CCC=O", "delta_h_relative_to_the_lowest_isomer_listed_kcal_per_mol": 6.2}
{"isomer": "C=CCC(=O)O[C@@H](C)CBr", "delta_h_relative_to_the_lowest_isomer_listed_kcal_per_mol": 8.6}
{"isomer": "CC(C)CC(=O)C(=O)CBr", "delta_h_relative_to_the_lowest_isomer_listed_kcal_per_mol": 9.7}
{"isomer": "C=C[C@@H](Br)CCC(=O)OC", "delta_h_relative_to_the_lowest_isomer_listed_kcal_per_mol": 9.7}
{"isomer": "O=C(O)[C@@H](Br)CCC1CC1", "delta_h_relative_to_the_lowest_isomer_listed_kcal_per_mol": 10.4}
{"isomer": "C=CC[C@@H](C)OC(=O)CBr", "delta_h_relative_to_the_lowest_isomer_listed_kcal_per_mol": 11.2}
{"isomer": "O=C(CBr)OCC1CCC1", "delta_h_relative_to_the_lowest_isomer_listed_kcal_per_mol": 19.1}
{"isomer": "O=C(CC1CCC1)OCBr", "delta_h_relative_to_the_lowest_isomer_listed_kcal_per_mol": 19.1}
{"isomer": "Br[C@@H](CC[C@@H]1CO1)[C@H]1CO1", "delta_h_relative_to_the_lowest_isomer_listed_kcal_per_mol": 58.5}

**C6H8OS (±0.18 kcal/mol)**

{"isomer": "SC1=C[C@@H]([C@@H]2CO2)C1", "delta_h_relative_to_the_lowest_isomer_listed_kcal_per_mol": 0.0}
{"isomer": "SC1=C[C@@H]([C@H]2CO2)C1", "delta_h_relative_to_the_lowest_isomer_listed_kcal_per_mol": 0.2}

**C12H13ClO2 (±0.2 kcal/mol)**

{"isomer": "O=CC[C@@H](Cc1ccc(Cl)cc1)[C@@H]1CO1", "delta_h_relative_to_the_lowest_isomer_listed_kcal_per_mol": 0.0}
{"isomer": "O=CC[C@@H](Cc1ccc(Cl)cc1)[C@H]1CO1", "delta_h_relative_to_the_lowest_isomer_listed_kcal_per_mol": 0.7}

**C17H16O (±0.8 kcal/mol)**

{"isomer": "CCc1ccc2cc(Cc3ccccc3)oc2c1", "delta_h_relative_to_the_lowest_isomer_listed_kcal_per_mol": 0.0}
{"isomer": "O=Cc1cccc(/C=C\\CCc2ccccc2)c1", "delta_h_relative_to_the_lowest_isomer_listed_kcal_per_mol": 13.0}
{"isomer": "C(=CCOc1ccccc1)=CCc1ccccc1", "delta_h_relative_to_the_lowest_isomer_listed_kcal_per_mol": 47.1}

**C10H17NO4S2 (±0.7 kcal/mol)**

{"isomer": "COC(=O)[C@@H]1O[C@@H]2[C@H](CCSC[C@H]2NO)CS1", "delta_h_relative_to_the_lowest_isomer_listed_kcal_per_mol": 0.0}
{"isomer": "CCO/C=C/[C@@H]1CC[C@](/C=N/O)(S(C)(=O)=O)S1", "delta_h_relative_to_the_lowest_isomer_listed_kcal_per_mol": 19.2}
{"isomer": "C=C[C@@H]1CC[C@H]([N+](=O)[O-])C[C@@H](S(C)(=O)=O)CS1", "delta_h_relative_to_the_lowest_isomer_listed_kcal_per_mol": 37.9}

**C11H19BrN2O2 (±0.3 kcal/mol)**

{"isomer": "OCC[C@@H]1C[C@@H]2C[C@H](Br)[C@@H]2N[C@H](/C=N/O)C1", "delta_h_relative_to_the_lowest_isomer_listed_kcal_per_mol": 0.0}
{"isomer": "OCC[C@@H]1C[C@@H]2C[C@H](Br)[C@@H]2N[C@@H](/C=N\\O)C1", "delta_h_relative_to_the_lowest_isomer_listed_kcal_per_mol": 2.2}
{"isomer": "OCC[C@@H]1C[C@@H]2C[C@H](Br)[C@H]2N[C@@H](/C=N/O)C1", "delta_h_relative_to_the_lowest_isomer_listed_kcal_per_mol": 2.5}
{"isomer": "OCC[C@@H]1C[C@@H]2C[C@@H](Br)[C@H]2N[C@H](/C=N/O)C1", "delta_h_relative_to_the_lowest_isomer_listed_kcal_per_mol": 2.7}